Bond strengths of CCn1cccc1C, computed (isolated molecules, 298.15 K, some bonds left out, from a machine-learned potential, ±0.5 kcal/mol)

{"bond": "C-C", "radicals_formed": "methyl radical, [CH3] + [CH2]n1cccc1C", "bond_dissociation_enthalpy_kcal_per_mol": 82.6}
{"bond": "C-C", "radicals_formed": "CCn1[c]ccc1 + methyl radical, [CH3]", "bond_dissociation_enthalpy_kcal_per_mol": 110.7}
{"bond": "C-H", "radicals_formed": "[CH2]Cn1cccc1C + hydrogen atom, [H]", "bond_dissociation_enthalpy_kcal_per_mol": 102.2}
{"bond": "C-H", "radicals_formed": "C[CH]n1cccc1C + hydrogen atom, [H]", "bond_dissociation_enthalpy_kcal_per_mol": 91.7}
{"bond": "C-H", "radicals_formed": "CCn1[c]ccc1C + hydrogen atom, [H]", "bond_dissociation_enthalpy_kcal_per_mol": 119.4}
{"bond": "C-H", "radicals_formed": "CCn1c[c]cc1C + hydrogen atom, [H]", "bond_dissociation_enthalpy_kcal_per_mol": 119.1}
{"bond": "C-H", "radicals_formed": "CCn1cc[c]c1C + hydrogen atom, [H]", "bond_dissociation_enthalpy_kcal_per_mol": 119.0}
{"bond": "C-H", "radicals_formed": "[CH2]c1cccn1CC + hydrogen atom, [H]", "bond_dissociation_enthalpy_kcal_per_mol": 86.4}